Electron affinities of radicals (computed, isolated molecules, 298.15 K, from a machine-learned potential, ±0.02 eV)

| radical | anion | electron affinity (eV) |
| --- | --- | --- |
| c1cc2c(s1)NC[N]2 | c1cc2c(s1)NC[N-]2 | 0.891 |
| c1cc2c(s1)[N]CN2 | c1cc2c(s1)[N-]CN2 | 0.990 |
| c1cc2c(s1)C[N]CC2 | c1cc2c(s1)C[N-]CC2 | 1.105 |
| c1cc2cc([N]Cc3cnc4onnc4c3)ncc2[nH]1 | c1cc2cc([N-]Cc3cnc4onnc4c3)ncc2[nH]1 | 2.077 |
| C1=Cc2cc(NCc3cnc4onnc4c3)ncc2[N]1 | c1cc2cc(NCc3cnc4onnc4c3)ncc2[n-]1 | 2.840 |
| C1=c2ccncc2=N[N]1 | c1cc2c[n-]nc2cn1 | 3.191 |